Computed bonds broken and formed (gas phase, 298.15 K, bond dissociation enthalpies in kcal/mol, from a machine-learned potential, ±0.6 kcal/mol)

CC(C)(C)c1ccnc(C(=O)O)n1 + hydrogen bromide (Br) → CC(C)(C)Br + O=C(O)c1ncccn1; broken C-C in CC(C)(C)c1ccnc(C(=O)O)n1 98.5, Br-H in hydrogen bromide (Br) 87.2; formed C-Br in CC(C)(C)Br 71.1, C-H in O=C(O)c1ncccn1 107.4; ΔH 185.7 - 178.5 = 7.2 kcal/mol